Deprotonation enthalpies (computed, gas phase, 298.15 K, ±0.02 eV):

**C[Si](C)(C)C(O)CC1CCC1**

ion formed: atom, deprotonation enthalpy (eV)
C[Si](C)(C)C([O-])CC1CCC1: O, 15.979

**C[Si](C)(C)C(O)CC1CO1**

C[Si](C)(C)C([O-])CC1CO1: O, 15.904

**C[Si](C)(C)C(O)CCc1ccccc1**

C[Si](C)(C)C([O-])CCc1ccccc1: O, 15.775

**C[Si](C)(C)C(O)CS(C)(=O)=O**

C[Si](C)(C)C([O-])CS(C)(=O)=O: O, 15.352
C[Si](C)(C)C(O)[CH-]S(C)(=O)=O: C, 15.520
[CH2-]S(=O)(=O)CC(O)[Si](C)(C)C: C, 15.545